One bond to hydrogen stretched or pressed: computed positions (Å) and forces (eV/Å, ±0.009); atoms in the order of the SMILES, hydrogens last

molecule	bond	relaxed length (Å)	length (Å)	force on H, away from its neighbour (eV/Å)	energy above the relaxed shape (eV)
CN(/C=C/CO)Cc1ccc([N+](=O)[O-])cc1	C10–H28	1.08	0.95	6.80	0.39
O=C/C(=C\CO)C1CC1	C8–H16	1.08	1.00	3.84	0.15
NC(=O)C(=S)CC1CCC1	C9–H18	1.09	1.00	3.72	0.15
O=C=C(Cc1cccs1)c1ccccc1	C8–H20	1.07	1.18	-2.87	0.17
O=C1N[C@@H](C2CC2)[C@@H]1C1CCC1	C11–H25	1.09	1.41	-4.40	0.98
CC(=O)[C@@H]1CCC[C@@H](P(=O)(O)O)C1	C1–H15	1.09	1.21	-2.64	0.16

CN(/C=C/CO)Cc1ccc([N+](=O)[O-])cc1:

atom x y z Fx Fy Fz
C1 -0.03 1.43 -1.83 0.00 -0.01 0.00
N2 0.12 -0.01 -1.76 -0.02 -0.02 -0.01
C3 -1.03 -0.77 -1.73 -0.05 0.05 -0.01
C4 -2.30 -0.34 -1.86 0.06 -0.06 0.00
C5 -3.44 -1.30 -1.92 0.00 0.04 0.01
O6 -4.08 -1.30 -3.19 0.01 -0.01 -0.03
C7 1.29 -0.51 -1.07 0.00 0.00 0.01
C8 1.39 -0.13 0.39 0.01 0.00 -0.01
C9 2.64 0.12 0.96 -0.09 -0.01 0.00
C10 2.76 0.45 2.30 -5.87 -1.19 -2.71
C11 1.61 0.53 3.06 -0.14 -0.04 -0.08
N12 1.72 0.87 4.49 -0.01 -0.01 -0.03
O13 2.85 1.07 4.93 0.02 -0.01 -0.04
O14 0.69 0.95 5.14 0.00 0.00 0.02
C15 0.35 0.29 2.53 0.02 0.01 0.02
C16 0.25 -0.04 1.19 0.00 0.00 0.01
H17 -0.52 1.84 -0.94 0.00 0.01 0.01
H18 0.96 1.87 -1.92 0.00 0.01 0.00
H19 -0.61 1.69 -2.71 0.00 0.00 -0.01
H20 -0.85 -1.84 -1.61 0.01 -0.01 0.00
H21 -2.52 0.71 -1.96 -0.01 0.02 0.00
H22 -4.22 -1.02 -1.22 0.00 0.00 0.00
H23 -3.09 -2.30 -1.66 0.00 -0.02 0.01
H24 -3.40 -1.39 -3.86 -0.01 0.00 0.01
H25 1.29 -1.60 -1.16 0.00 0.00 0.00
H26 2.18 -0.15 -1.59 0.01 0.00 0.00
H27 3.53 0.07 0.34 0.01 0.00 0.00
H28 3.60 0.62 2.70 6.06 1.24 2.82
H29 -0.52 0.37 3.16 -0.01 0.00 0.00
H30 -0.73 -0.22 0.76 0.00 0.00 0.00

O=C/C(=C\CO)C1CC1:

atom x y z Fx Fy Fz
O1 2.54 -0.31 -0.63 0.02 0.00 -0.01
C2 1.48 -0.90 -0.48 -0.02 0.02 0.01
C3 0.27 -0.36 0.16 -0.03 -0.04 -0.04
C4 0.30 0.72 0.96 0.00 0.02 0.03
C5 1.53 1.54 1.29 -0.01 0.02 -0.03
O6 1.99 2.31 0.19 -0.01 -0.01 0.02
C7 -0.98 -1.12 -0.14 0.02 -0.06 0.00
C8 -2.32 -0.45 -0.16 0.07 -3.64 -0.63
C9 -1.69 -0.89 -1.45 0.01 -0.04 -0.01
H10 1.38 -1.94 -0.85 0.00 -0.01 0.01
H11 -0.63 1.04 1.41 0.00 0.00 -0.01
H12 1.29 2.24 2.08 0.00 0.01 0.01
H13 2.32 0.88 1.65 0.02 -0.02 0.01
H14 2.39 1.67 -0.41 0.00 0.00 0.00
H15 -0.97 -2.15 0.20 0.00 0.01 -0.01
H16 -2.35 0.53 0.02 -0.10 3.78 0.67
H17 -3.16 -1.01 0.21 0.02 -0.06 -0.02
H18 -2.10 -1.75 -1.96 0.01 0.00 0.00
H19 -1.29 -0.12 -2.10 0.00 0.01 0.00

NC(=O)C(=S)CC1CCC1:

atom x y z Fx Fy Fz
N1 -2.10 -1.70 -2.38 -0.05 -0.03 -0.01
C2 -0.93 -1.10 -2.08 0.00 0.03 0.01
O3 0.16 -1.58 -2.31 0.02 -0.01 0.00
C4 -1.04 0.26 -1.39 -0.01 -0.02 -0.01
S5 -2.46 1.01 -1.18 0.00 0.00 0.01
C6 0.26 0.80 -0.90 0.00 0.03 -0.01
C7 0.67 0.09 0.40 -0.02 0.02 0.02
C8 1.86 0.68 1.19 -0.01 0.07 -0.01
C9 1.10 0.33 2.49 -0.87 3.22 -1.18
C10 -0.20 0.29 1.66 0.03 0.05 -0.02
H11 -2.07 -2.57 -2.88 0.01 0.01 0.01
H12 -2.97 -1.22 -2.22 0.02 0.00 0.00
H13 0.16 1.87 -0.71 0.00 -0.02 0.00
H14 1.03 0.63 -1.65 0.01 0.00 0.00
H15 0.83 -0.97 0.20 0.00 -0.01 0.00
H16 2.84 0.23 1.02 0.01 -0.01 0.01
H17 1.93 1.75 1.04 0.00 -0.02 -0.01
H18 1.35 -0.58 2.82 0.91 -3.39 1.23
H19 1.16 1.04 3.31 -0.02 0.07 -0.02
H20 -0.69 1.27 1.64 -0.01 0.00 -0.01
H21 -0.94 -0.47 1.89 -0.01 -0.01 0.01

O=C=C(Cc1cccs1)c1ccccc1:

atom x y z Fx Fy Fz
O1 -2.11 -3.34 0.38 0.01 0.02 -0.01
C2 -1.61 -2.34 0.06 -0.03 -0.04 0.01
C3 -1.05 -1.20 -0.32 0.03 0.04 -0.01
C4 -1.93 0.03 -0.36 0.02 -0.02 0.02
C5 -1.57 1.06 0.67 0.00 0.00 -0.03
C6 -1.62 2.42 0.56 0.01 0.00 0.04
C7 -1.24 3.09 1.75 0.00 0.04 0.05
C8 -0.91 2.23 2.75 0.85 0.57 2.53
S9 -1.04 0.60 2.24 0.02 -0.02 0.06
C10 0.38 -1.17 -0.66 0.00 0.00 0.00
C11 0.97 0.02 -1.08 0.01 -0.02 0.00
C12 2.32 0.06 -1.40 -0.04 0.03 0.00
C13 3.11 -1.08 -1.32 0.03 -0.02 0.00
C14 2.52 -2.27 -0.90 0.00 -0.02 0.00
C15 1.18 -2.32 -0.57 -0.01 0.03 0.00
H16 -2.97 -0.28 -0.22 -0.01 0.00 0.00
H17 -1.87 0.49 -1.34 0.00 0.01 -0.01
H18 -1.92 2.92 -0.35 0.00 0.00 0.00
H19 -1.22 4.17 1.86 0.00 0.02 0.00
H20 -0.54 2.48 3.84 -0.89 -0.62 -2.66
H21 0.39 0.93 -1.13 0.00 0.00 0.00
H22 2.76 1.00 -1.72 0.00 -0.01 0.00
H23 4.16 -1.04 -1.57 0.00 0.00 0.00
H24 3.12 -3.17 -0.82 0.00 0.01 0.00
H25 0.74 -3.25 -0.24 0.00 -0.01 0.00

O=C1N[C@@H](C2CC2)[C@@H]1C1CCC1:

atom x y z Fx Fy Fz
O1 -1.70 -2.44 0.60 -0.02 -0.04 0.03
C2 -1.20 -1.53 -0.01 0.04 0.07 -0.04
N3 -0.76 -1.41 -1.30 0.00 -0.01 0.03
C4 -0.24 -0.04 -1.14 -0.02 0.02 -0.01
C5 -0.82 0.98 -2.06 -0.01 -0.02 0.03
C6 -0.09 2.27 -2.25 0.02 0.01 0.00
C7 -0.13 1.27 -3.36 -0.01 0.00 -0.01
C8 -0.77 -0.09 0.32 -0.03 -0.03 -0.02
C9 0.23 0.07 1.43 -0.02 0.03 0.01
C10 1.43 -0.91 1.51 0.17 0.26 0.13
C11 1.29 -0.88 3.05 1.93 2.66 1.31
C12 -0.17 -0.39 2.85 0.24 0.24 0.07
H13 -0.69 -2.08 -2.04 0.00 -0.01 -0.02
H14 0.85 -0.01 -1.18 0.01 0.00 0.00
H15 -1.90 1.02 -2.07 0.00 0.00 -0.01
H16 -0.67 3.17 -2.35 0.00 0.00 0.00
H17 0.85 2.40 -1.72 -0.01 0.00 0.00
H18 -0.74 1.49 -4.23 0.00 0.00 0.00
H19 0.78 0.72 -3.58 0.01 0.00 0.00
H20 -1.64 0.57 0.46 0.02 -0.01 0.00
H21 0.59 1.10 1.46 0.01 -0.02 0.01
H22 1.16 -1.89 1.11 -0.01 -0.06 0.05
H23 2.38 -0.59 1.07 -0.02 -0.01 -0.01
H24 1.45 -1.81 3.59 0.21 0.18 0.17
H25 2.10 0.13 3.62 -2.50 -3.17 -1.75
H26 -0.55 0.36 3.54 -0.02 -0.01 -0.01
H27 -0.86 -1.24 2.80 0.03 -0.07 0.03

CC(=O)[C@@H]1CCC[C@@H](P(=O)(O)O)C1:

atom x y z Fx Fy Fz
C1 2.69 1.80 -1.27 1.39 -1.67 0.86
C2 1.26 1.31 -1.24 0.04 -0.11 0.02
O3 0.73 0.88 -2.25 0.02 0.03 0.02
C4 0.52 1.39 0.09 0.00 0.00 -0.02
C5 1.31 0.72 1.22 0.03 -0.01 0.00
C6 1.34 -0.79 1.03 0.01 0.02 0.00
C7 -0.07 -1.36 0.99 0.00 -0.02 0.01
C8 -0.89 -0.71 -0.13 0.01 0.01 -0.01
P9 -2.57 -1.32 -0.10 0.00 -0.02 -0.02
O10 -3.36 -1.10 1.11 -0.01 0.00 0.01
O11 -2.37 -2.87 -0.46 -0.02 0.00 0.02
O12 -3.21 -0.68 -1.41 -0.02 0.00 0.01
C13 -0.89 0.82 0.00 0.00 0.02 0.00
H14 2.98 2.00 -2.29 0.07 -0.07 0.03
H15 3.41 0.94 -0.82 -1.58 1.88 -0.98
H16 2.82 2.69 -0.65 0.06 -0.07 0.05
H17 0.46 2.46 0.31 0.00 0.02 0.01
H18 2.32 1.12 1.27 -0.01 0.00 0.00
H19 0.83 0.96 2.16 -0.02 0.00 0.02
H20 1.90 -1.25 1.85 0.00 0.00 0.00
H21 1.87 -1.05 0.11 0.00 0.00 0.00
H22 -0.56 -1.18 1.95 0.00 0.00 0.00
H23 -0.04 -2.44 0.84 0.00 0.01 0.00
H24 -0.46 -0.98 -1.10 -0.01 0.00 0.00
H25 -2.99 -3.41 0.04 0.02 0.02 -0.01
H26 -4.11 -0.40 -1.24 0.02 0.00 -0.01
H27 -1.41 1.26 -0.85 0.00 -0.01 0.01
H28 -1.44 1.10 0.90 0.01 0.00 -0.01